**Computed geometry and vibrations of COc1nncn1C#C[C@H]1[C@@H](N(C)C(F)F)CS[C@@]1(F)C(C)=O, C13H15F3N4O2S (gas phase, Å, at the energy minimum)**

Harmonic vibrations (cm^-1): 10, 21, 28, 34, 42, 62, 79, 85, 96, 104, 126, 138, 160, 164, 165, 196, 226, 230, 246, 260, 272, 299, 325, 326, 354, 363, 402, 427, 437, 462, 482, 514, 548, 565, 588, 602, 610, 648, 661, 685, 710, 730, 754, 771, 837, 842, 910, 942, 950, 969, 999, 1008, 1016, 1026, 1032, 1047, 1063, 1081, 1099, 1130, 1136, 1146, 1166, 1189, 1218, 1222, 1234, 1245, 1252, 1265, 1279, 1306, 1324, 1359, 1372, 1393, 1398, 1431, 1456, 1467, 1469, 1479, 1480, 1493, 1494, 1496, 1508, 1511, 1532, 1554, 1632, 1785, 2357, 3019, 3053, 3066, 3076, 3081, 3105, 3107, 3127, 3133, 3146, 3151, 3164, 3172, 3185, 3273
Zero-point energy: 744.5 kJ/mol
Entropy at 298.15 K (vibrations below 60 cm^-1 counted as 60): 678.3 J/(mol K)
Rotational constants (GHz): 0.294, 0.173, 0.123

38
C13H15F3N4O2S
C 0.822 -0.643 1.007
N 0.840 -3.216 3.398
H 1.209 1.005 -1.756
C -0.704 -4.595 1.622
H 0.150 -5.247 1.783
C 2.082 2.574 0.579
H -3.016 -0.577 -0.868
N 1.616 -2.236 4.029
H -1.315 -4.573 2.520
C 3.364 2.921 -0.123
N 0.992 -1.461 2.065
C -1.736 1.832 -0.259
H -1.404 -1.216 -0.483
C -2.064 -0.910 -1.288
H -0.870 2.096 -2.188
H -1.283 -4.918 0.765
F -3.202 1.187 -3.107
F 1.059 3.407 -1.379
H -2.646 2.320 -0.596
O 2.023 2.286 1.749
F -1.318 1.041 -4.166
C -0.914 1.309 -1.436
O -0.255 -3.270 1.301
C 0.490 -2.725 2.251
H -2.456 -0.548 -3.748
H -1.982 1.040 0.445
H 4.192 2.756 0.558
H -2.248 -1.780 -1.916
H 2.201 -0.286 3.412
H 3.338 3.962 -0.443
C 1.691 -1.217 3.236
C -2.103 0.373 -3.291
H 3.480 2.317 -1.022
N -1.411 0.111 -2.102
S -0.667 3.040 0.583
C 0.691 0.124 0.090
C 0.821 2.550 -0.303
C 0.531 1.166 -0.917